Bonds broken and formed, calculated (isolated molecules, 298.15 K, bond dissociation enthalpies in kcal/mol, ±0.7 kcal/mol):

C[Si](C)(C)OC(=O)c1ncnn1C#N + ClCl -> Cl + C[Si](C)(CCl)OC(=O)c1ncnn1C#N: ΔH -24.3 kcal/mol
  broken: H-C in C[Si](C)(C)OC(=O)c1ncnn1C#N 101.7, Cl-Cl in ClCl 57.8
  formed: H-Cl in Cl 103.0, C-Cl in C[Si](C)(CCl)OC(=O)c1ncnn1C#N 80.8

C[Si](C)(C)c1cc(B(O)O)c2nccc(C(F)F)c2c1 + ClCl -> Cl + C[Si](C)(C)c1cc(B(O)O)c2nccc(C(F)(F)Cl)c2c1: ΔH -28.8 kcal/mol
  broken: H-C in C[Si](C)(C)c1cc(B(O)O)c2nccc(C(F)F)c2c1 92.4, Cl-Cl in ClCl 57.8
  formed: H-Cl in Cl 103.0, C-Cl in C[Si](C)(C)c1cc(B(O)O)c2nccc(C(F)(F)Cl)c2c1 76.0